Reaction enthalpies from bond strengths (computed, isolated molecules, 298.15 K, bond dissociation enthalpies in kJ/mol, machine-learned potential, ±2 kJ/mol)

NCCC(=O)C=CCC(=O)O + hydrogen sulfide, S -> O=C(O)CC=CS + NCCC=O
Broken: C-C in NCCC(=O)C=CCC(=O)O 406.4, S-H in hydrogen sulfide, S 380.5
Formed: C-S in O=C(O)CC=CS 364.4, C-H in NCCC=O 375.1
ΔH = 786.9 - 739.5 = 47.4 kJ/mol